# Tautomeric equilibria (computed, isolated molecules, 298.15 K, machine-learned potential, ±0.5 kcal/mol)

tautomer A,tautomer B,ΔH (A to B) (kcal/mol),ΔG (A to B) (kcal/mol),B at equilibrium (%)
C=C(O)OCCc1ccccc1,CC(=O)OCCc1ccccc1,-25.8,-26.2,>99